A molecule relaxed and distorted: computed positions (Å); atoms in the order of the SMILES, hydrogens last

## CSBCOc1ccccc1

Relaxed:
atom	x (Å)	y (Å)	z (Å)
C1	-3.704	1.158	1.403
S2	-2.391	0.174	2.177
B3	-1.596	-0.618	0.817
C4	-0.455	-1.669	1.106
O5	0.384	-1.924	-0.023
C6	1.121	-0.878	-0.477
C7	1.208	0.358	0.159
C8	1.994	1.365	-0.404
C9	2.693	1.150	-1.581
C10	2.606	-0.095	-2.205
C11	1.828	-1.102	-1.661
H12	-3.413	1.426	0.393
H13	-4.627	0.587	1.386
H14	-3.845	2.056	1.998
H15	-1.952	-0.389	-0.295
H16	-0.930	-2.630	1.315
H17	0.155	-1.430	1.983
H18	0.686	0.552	1.084
H19	2.055	2.321	0.096
H20	3.297	1.936	-2.010
H21	3.144	-0.278	-3.124
H22	1.747	-2.070	-2.136

0.288 eV higher:
atom	x (Å)	y (Å)	z (Å)
C1	-3.704	1.158	1.403
S2	-2.391	0.174	2.177
B3	-1.596	-0.618	0.817
C4	-0.455	-1.669	1.106
O5	0.384	-1.924	-0.023
C6	1.121	-0.878	-0.477
C7	1.208	0.358	0.159
C8	1.994	1.365	-0.404
C9	2.693	1.150	-1.581
C10	2.606	-0.095	-2.205
C11	1.822	-1.179	-1.699
H12	-3.413	1.426	0.393
H13	-4.627	0.587	1.386
H14	-3.845	2.056	1.998
H15	-1.952	-0.389	-0.295
H16	-0.930	-2.630	1.315
H17	0.155	-1.430	1.983
H18	0.686	0.552	1.084
H19	2.055	2.321	0.096
H20	3.297	1.936	-2.010
H21	3.144	-0.278	-3.124
H22	1.747	-2.070	-2.136